Electron affinities of radicals (computed, gas phase, 298.15 K, ±0.6 kcal/mol)

radical: anion | electron affinity (kcal/mol)
CCC[N]CCc1ccccc1: CCC[N-]CCc1ccccc1 | 24.3
CC(C)(C)C[N]C(=O)NCC(=O)O: CC(C)(C)C[N-]C(=O)NCC(=O)O | 77.5
CC(C)(C)CNC(=O)[N]CC(=O)O: CC(C)(C)CNC(=O)[N-]CC(=O)O | 76.3
CC(C)(C)CNC(=O)N[CH]C(=O)O: CC(C)(C)CNC(=O)N[CH-]C(=O)O | 43.7
[CH2]C(=O)NC1OC1[SiH3]: [CH2-]C(=O)NC1OC1[SiH3] | 44.8
CC(=O)[N]C1OC1[SiH3]: CC(=O)[N-]C1OC1[SiH3] | 72.2
CCCOC([O])=O: CCCOC(=O)[O-] | 83.9
[CH2]S(=O)(=O)c1cccc2ccc(O)cc12: [CH2-]S(=O)(=O)c1cccc2ccc(O)cc12 | 57.7
CS(=O)(=O)c1cccc2ccc([O])cc12: CS(=O)(=O)c1cccc2ccc([O-])cc12 | 68.2
NCC(=O)[CH]C(=O)[SiH3]: NCC(=O)[CH-]C(=O)[SiH3] | 75.8